# Electron affinities of radicals, computed (gas phase, 298.15 K, machine-learned potential, ±2 kJ/mol)

radical: anion | electron affinity (kJ/mol)
O=C(O)[C](CCC1CC1)CC1CC1: O=C(O)[C-](CCC1CC1)CC1CC1 | 158.8
O=C(O)[CH]CC(Br)CCO: O=C(O)[CH-]CC(Br)CCO | 209.8
O=C(O)[CH]CC(CC1CC1)[N+](=O)[O-]: O=C(O)[CH-]CC(CC1CC1)[N+](=O)[O-] | 214.4
NCCCC(O)C[O]: NCCCC(O)C[O-] | 232.3
NCCCC([O])CO: NCCCC([O-])CO | 260.0
[O]C(=O)C(CCC1CC1)CC1CC1: O=C([O-])C(CCC1CC1)CC1CC1 | 334.9
[O]C(=O)CCC(CC1CC1)[N+](=O)[O-]: O=C([O-])CCC(CC1CC1)[N+](=O)[O-] | 369.2
[O]C(=O)CCC(Br)CCO: O=C([O-])CCC(Br)CCO | 378.9